Computed conformers (isolated molecules, atoms numbered as in the SMILES, hydrogens last, from a machine-learned potential, ±0.1 kcal/mol)

CC[C@H]1Sc2c(Cl)cc(C[C@H](C)O)cc2[C@H](C)[C@H](C)[C@H]1S(N)(=O)=O:

conformer,shape,relative energy (kcal/mol)
1,C1-C2-C3-S4 62°; C8-C9-C10-C11 85°; C9-C10-C11-C12 179°; C10-C11-O13-H38 -59°; C18-C20-S21-N22 -85°,0.00
2,C1-C2-C3-S4 61°; C8-C9-C10-C11 -96°; C9-C10-C11-C12 180°; C10-C11-O13-H38 -54°; C18-C20-S21-N22 -85°,0.07
3,C1-C2-C3-S4 61°; C8-C9-C10-C11 85°; C9-C10-C11-C12 180°; C10-C11-O13-H38 -59°; C18-C20-S21-N22 170°,0.45
4,C1-C2-C3-S4 61°; C8-C9-C10-C11 -103°; C9-C10-C11-C12 55°; C10-C11-O13-H38 173°; C18-C20-S21-N22 39°,1.69
5,C1-C2-C3-S4 62°; C8-C9-C10-C11 76°; C9-C10-C11-C12 53°; C10-C11-O13-H38 171°; C18-C20-S21-N22 171°,1.92

CC[C@H]1Sc2c(Cl)cc(C[C@H](C)O)cc2[C@H](C)[C@@H](C)[C@H]1S(N)(=O)=O:

conformer,shape,relative energy (kcal/mol)
1,C1-C2-C3-S4 70°; C8-C9-C10-C11 94°; C9-C10-C11-C12 -174°; C10-C11-O13-H38 -176°; C18-C20-S21-N22 -164°,0.00
2,C1-C2-C3-S4 71°; C8-C9-C10-C11 94°; C9-C10-C11-C12 -174°; C10-C11-O13-H38 -177°; C18-C20-S21-N22 -60°,0.45
3,C1-C2-C3-S4 71°; C8-C9-C10-C11 -94°; C9-C10-C11-C12 179°; C10-C11-O13-H38 -59°; C18-C20-S21-N22 72°,0.89
4,C1-C2-C3-S4 70°; C8-C9-C10-C11 -77°; C9-C10-C11-C12 -65°; C10-C11-O13-H38 70°; C18-C20-S21-N22 -61°,1.02
5,C1-C2-C3-S4 70°; C8-C9-C10-C11 -13°; C9-C10-C11-C12 -169°; C10-C11-O13-H38 65°; C18-C20-S21-N22 -164°,1.84

CC(=O)NCC(=O)c1cccc(C(F)(F)F)c1:

conformer,shape,relative energy (kcal/mol)
1,C1-C2-N4-C5 180°; C2-N4-C5-C6 -179°; N4-C5-C6-O7 0°; C5-C6-C8-C9 1°; C11-C12-C13-F14 -23°,0.00
2,C1-C2-N4-C5 179°; C2-N4-C5-C6 -180°; N4-C5-C6-O7 -1°; C5-C6-C8-C9 180°; C11-C12-C13-F14 39°,0.04
3,C1-C2-N4-C5 178°; C2-N4-C5-C6 -177°; N4-C5-C6-O7 0°; C5-C6-C8-C9 180°; C11-C12-C13-F14 -145°,0.06
4,C1-C2-N4-C5 173°; C2-N4-C5-C6 -85°; N4-C5-C6-O7 -53°; C5-C6-C8-C9 -31°; C11-C12-C13-F14 16°,2.38

CCOC(=O)NCC1CC1:

conformer,shape,relative energy (kcal/mol)
1,C1-C2-O3-C4 -82°; C2-O3-C4-O5 -3°; O3-C4-N6-C7 168°; C4-N6-C7-C8 -86°; N6-C7-C8-C9 -82°,0.00
2,C1-C2-O3-C4 179°; C2-O3-C4-O5 -1°; O3-C4-N6-C7 169°; C4-N6-C7-C8 -85°; N6-C7-C8-C9 -82°,0.11
3,C1-C2-O3-C4 -82°; C2-O3-C4-O5 -3°; O3-C4-N6-C7 170°; C4-N6-C7-C8 166°; N6-C7-C8-C9 150°,0.19
4,C1-C2-O3-C4 82°; C2-O3-C4-O5 2°; O3-C4-N6-C7 173°; C4-N6-C7-C8 167°; N6-C7-C8-C9 150°,0.25
5,C1-C2-O3-C4 -179°; C2-O3-C4-O5 0°; O3-C4-N6-C7 -171°; C4-N6-C7-C8 -166°; N6-C7-C8-C9 -80°,0.30